Geometry of C[Si](C)(C)OC[C@]12C[C@@]1(NC(=O)NC1CC1)CCCS2, C14H26N2O2SSi, computed (isolated molecules, Å, at the energy minimum)

46
C14H26N2O2SSi
H 2.99 2.12 3.08
C -2.47 1.77 -0.13
H 3.47 -3.55 0.27
H 1.05 -4.51 -1.48
H -0.72 1.26 -2.89
O -3.04 2.54 0.62
H 2.56 1.88 1.38
S 1.58 0.28 2.89
C 0.02 2.75 1.42
C -0.12 -1.14 1.27
H -0.82 0.60 -0.53
C 0.46 -3.70 -1.05
C 2.78 -2.82 0.71
O 0.59 -1.05 0.04
H 0.50 2.88 0.45
H 3.03 -2.24 -2.52
N -1.33 1.09 0.19
H -2.88 -0.60 -1.72
H -0.76 -0.56 -3.00
C -0.63 1.38 1.41
H 2.98 -0.66 -1.75
H -1.18 -1.33 1.05
H -3.89 1.87 -1.52
H 1.50 3.95 2.38
H 0.25 -1.96 1.88
H 1.65 -1.18 -2.78
H -0.28 -3.40 -1.80
H 0.63 2.93 3.50
H -2.16 0.26 2.53
C 2.37 -1.52 -2.04
H -0.08 -4.11 -0.19
H 2.31 -3.29 1.57
C -2.60 0.35 -2.15
H -0.78 3.49 1.50
Si 1.54 -2.27 -0.56
C -1.31 0.36 -2.94
H -2.98 -0.41 -4.19
H 3.36 -1.98 1.07
C 0.01 0.16 2.02
N -2.94 1.53 -1.41
C -2.64 0.45 -3.64
H -1.08 1.29 3.58
H -2.91 1.41 -4.06
C 1.07 2.96 2.50
C -1.22 0.77 2.65
C 2.16 1.91 2.40

Rotational constants (GHz): 0.297, 0.271, 0.165